# Geometry, calculated (gas phase, Å, at the energy minimum)

24
C9H13NO
H 3.6477 2.8355 -0.9918
H 2.4213 0.7273 -0.7095
N 2.9617 2.7637 -0.2522
C 0.6989 0.4937 1.2490
C 1.7804 1.2714 1.2400
H 3.7266 0.9699 0.4456
C -0.8052 -2.1801 -0.6221
H -2.9794 -0.4151 -0.0404
C -0.8802 -0.9538 0.2893
H -3.9418 -4.1877 -0.4984
C -1.9758 -0.0157 -0.1241
H 0.0391 -2.7912 -0.3042
H -0.7796 1.6279 -0.6743
H -1.0645 -1.2961 1.3145
H 2.0986 3.1457 -0.6169
H 1.9524 1.8970 2.1047
C -2.0312 -2.9717 -0.5863
C -1.7745 1.2159 -0.5861
O 0.4048 -0.3572 0.2217
H 0.0035 0.4794 2.0799
C -3.0500 -3.6132 -0.5335
C 2.7608 1.3580 0.1161
H -0.6068 -1.8409 -1.6392
H -2.6067 1.8372 -0.8821
SMILES: C#CC[C@H](C=C)O/C=C\CN

25
C10H12O3
H -0.1423 -1.1048 2.4769
H -1.6869 -3.2222 -3.3118
C -0.2136 0.7956 -0.9361
C -0.7056 -1.3838 -3.6990
O -0.5102 -1.0043 -2.4099
H -1.5457 1.0594 2.0902
H -0.7729 -3.1719 -4.8350
H 0.6009 3.2480 1.9100
H 1.3621 1.1454 1.0786
C -0.4520 0.3531 -2.1677
C 0.7798 -0.5708 2.2425
H -0.1831 1.8586 -0.7420
H -1.1223 3.4281 2.5531
C -0.7735 -2.8765 -3.7924
H 2.4315 0.6267 5.3595
O -0.8151 -0.6127 -4.6128
H -0.6139 1.0072 -3.0065
C -0.3599 2.7966 2.1215
H 0.0666 -3.3217 -3.2656
C 1.4250 -0.1163 3.4700
C 0.4489 0.5869 1.3049
C -0.5817 1.5079 1.8753
H 1.4308 -1.2644 1.7109
O -0.0287 -0.0466 0.1133
C 1.9619 0.2824 4.4721
SMILES: C#CC[C@H](C=C)O/C=C\OC(C)=O

23
C9H12OS
H -3.3015 -2.7803 -1.4333
H -3.5997 -2.1676 -3.0691
C -2.3289 -0.3739 -0.1541
C 1.5805 -0.4908 0.8494
C 1.7902 1.8695 0.0049
C 2.9973 2.1539 0.7748
H -4.4966 -1.4844 -1.7051
H -3.2236 -0.6855 0.3649
O -0.2682 0.7449 -0.1133
C 0.8978 0.8361 0.6933
H 4.8527 2.5883 2.0015
S -2.2361 -0.6602 -1.8757
H 0.3907 -1.5921 -0.4981
C -1.3628 0.2469 0.5241
H -1.4250 0.4232 1.5916
H 2.0530 1.4932 -0.9840
C 1.2232 -1.5918 0.1925
H 2.4198 -0.5027 1.5343
H 0.6189 1.2210 1.6815
C 3.9812 2.3801 1.4328
C -3.5401 -1.8960 -2.0183
H 1.7639 -2.5158 0.3352
H 1.2133 2.7842 -0.1297
SMILES: C#CC[C@H](C=C)O/C=C\SC

21
C8H9NO3
C 1.5419 1.5680 -0.0798
H -0.2460 -0.8764 2.2207
C 1.0232 2.8969 -0.3885
C -0.7547 -1.9518 -0.7630
H 1.1080 -2.7235 -0.1767
N -1.2286 -3.2541 -1.1601
H -1.5489 0.3075 2.7822
C 0.5637 3.9780 -0.6553
C -0.5977 0.7903 0.9771
H 2.0208 1.5667 0.8995
C -0.8054 0.0322 2.0495
H -1.1669 1.6988 0.8256
H -0.0385 0.5054 -1.0684
C 0.4878 -1.8454 -0.2784
H -1.4907 -1.1779 -0.8750
C 0.4305 0.5172 -0.0797
O 1.1039 -0.7297 0.1176
O -0.4848 -4.2223 -1.0618
O -2.3795 -3.2982 -1.5788
H 0.1726 4.9372 -0.8878
H 2.2893 1.2811 -0.8190
SMILES: C#CC[C@H](C=C)O/C=C/[N+](=O)[O-]

21
C8H9NO3
O -0.4816 0.2322 -0.6035
C -0.3465 -1.4984 1.5822
H -1.3425 1.5038 0.7689
H -0.3305 -2.1437 2.4475
C -1.5234 0.8973 -0.1125
H 1.4572 -0.5373 2.0703
O -4.3518 0.3379 -2.1225
O -2.4091 -0.6236 -2.2924
C 0.7055 0.3002 0.1942
C -2.7661 0.9017 -0.6138
C 4.2043 0.1466 0.4612
N -3.1941 0.1485 -1.7587
H 1.8049 0.5986 -1.6186
C 1.8442 -0.0660 -0.7560
H 0.8451 1.3327 0.5313
C 0.6290 -0.6166 1.3775
H -1.1716 -1.6042 0.8919
H 5.1454 0.2316 0.9451
C 3.1447 0.0415 -0.1021
H 1.6812 -1.0833 -1.1123
H -3.5442 1.5004 -0.1777
SMILES: C#CC[C@H](C=C)O/C=C\[N+](=O)[O-]

25
C10H12O3
C -2.1380 0.6151 2.1388
H -0.9648 0.9896 0.2993
O 2.2105 -0.2440 0.3464
C 1.0731 -1.4769 -2.1740
H 3.7568 0.0441 1.6048
C 0.8587 -1.2865 -3.4726
C -3.4086 1.1885 1.6879
H 1.7793 -2.2159 -1.8173
C -0.8730 -1.0585 0.8367
O 1.4274 1.4866 -0.8561
H 2.6858 1.4630 1.4260
C 0.3902 -0.6737 -1.1119
O -0.0900 -1.5831 -0.1416
H 1.3868 -1.8637 -4.2168
H -5.3574 2.0795 0.9505
C 3.1826 0.6455 0.9104
C -1.2562 0.2100 0.9894
H -2.3389 -0.2483 2.7745
H -1.6283 1.3534 2.7613
H 0.1529 -0.5452 -3.8221
H 3.8198 1.0499 0.1287
H -0.4280 -0.0908 -1.5392
C 1.3806 0.3307 -0.5243
C -4.4436 1.6640 1.2943
H -1.1776 -1.8332 1.5268
SMILES: C#CC/C=C/O[C@H](C=C)C(=O)OC